Bond dissociation enthalpy by substituent (calculated, gas phase, 298.15 K, ±0.02 eV):

{"substituent": "tert-butyl", "molecule": "CC(=O)NCNS(=O)(=O)CC(C)(C)C", "product": "[CH2]NC(C)=O + CC(C)(C)CS([NH])(=O)=O", "bond_dissociation_enthalpy_ev": 3.769}
{"substituent": "ethynyl", "molecule": "C#CCS(=O)(=O)NCNC(C)=O", "product": "C#CCS([NH])(=O)=O + [CH2]NC(C)=O", "bond_dissociation_enthalpy_ev": 3.850}
{"substituent": "amino", "molecule": "CC(=O)NCNS(=O)(=O)CN", "product": "[CH2]NC(C)=O + [NH]S(=O)(=O)CN", "bond_dissociation_enthalpy_ev": 3.782}
{"substituent": "phenyl", "molecule": "CC(=O)NCNS(=O)(=O)Cc1ccccc1", "product": "[CH2]NC(C)=O + [NH]S(=O)(=O)Cc1ccccc1", "bond_dissociation_enthalpy_ev": 3.854}
{"substituent": "trifluoromethyl", "molecule": "CC(=O)NCNS(=O)(=O)CC(F)(F)F", "product": "[CH2]NC(C)=O + [NH]S(=O)(=O)CC(F)(F)F", "bond_dissociation_enthalpy_ev": 3.821}
{"substituent": "formyl", "molecule": "CC(=O)NCNS(=O)(=O)CC=O", "product": "[CH2]NC(C)=O + [NH]S(=O)(=O)CC=O", "bond_dissociation_enthalpy_ev": 3.814}
{"substituent": "benzyl", "molecule": "CC(=O)NCNS(=O)(=O)CCc1ccccc1", "product": "[CH2]NC(C)=O + [NH]S(=O)(=O)CCc1ccccc1", "bond_dissociation_enthalpy_ev": 3.778}
{"substituent": "carboxy", "molecule": "CC(=O)NCNS(=O)(=O)CC(=O)O", "product": "[CH2]NC(C)=O + [NH]S(=O)(=O)CC(=O)O", "bond_dissociation_enthalpy_ev": 3.946}
{"substituent": "methylthio", "molecule": "CSCS(=O)(=O)NCNC(C)=O", "product": "CSCS([NH])(=O)=O + [CH2]NC(C)=O", "bond_dissociation_enthalpy_ev": 3.869}
{"substituent": "vinyl", "molecule": "C=CCS(=O)(=O)NCNC(C)=O", "product": "C=CCS([NH])(=O)=O + [CH2]NC(C)=O", "bond_dissociation_enthalpy_ev": 3.808}
{"substituent": "cyano", "molecule": "CC(=O)NCNS(=O)(=O)CC#N", "product": "[CH2]NC(C)=O + N#CCS([NH])(=O)=O", "bond_dissociation_enthalpy_ev": 3.934}
{"substituent": "acetamido", "molecule": "CC(=O)NCNS(=O)(=O)CNC(C)=O", "product": "[CH2]NC(C)=O + CC(=O)NCS([NH])(=O)=O", "bond_dissociation_enthalpy_ev": 3.904}

{"substituent": "H", "molecule": "[SiH3]Cc1cccs1", "product": "[SiH3] + [CH2]c1cccs1", "bond_dissociation_enthalpy_ev": 3.114}
{"substituent": "cyanomethyl", "molecule": "N#CC[SiH2]Cc1cccs1", "product": "N#CC[SiH2] + [CH2]c1cccs1", "bond_dissociation_enthalpy_ev": 3.337}
{"substituent": "isopropenyl", "molecule": "C=C(C)[SiH2]Cc1cccs1", "product": "C=C(C)[SiH2] + [CH2]c1cccs1", "bond_dissociation_enthalpy_ev": 3.162}
{"substituent": "4-chlorophenyl", "molecule": "Clc1ccc([SiH2]Cc2cccs2)cc1", "product": "[SiH2]c1ccc(Cl)cc1 + [CH2]c1cccs1", "bond_dissociation_enthalpy_ev": 3.185}
{"substituent": "carboxy", "molecule": "O=C(O)[SiH2]Cc1cccs1", "product": "O=C(O)[SiH2] + [CH2]c1cccs1", "bond_dissociation_enthalpy_ev": 3.186}
{"substituent": "dihydroxyboryl", "molecule": "OB(O)[SiH2]Cc1cccs1", "product": "OB(O)[SiH2] + [CH2]c1cccs1", "bond_dissociation_enthalpy_ev": 3.058}
{"substituent": "oxiranyl", "molecule": "c1csc(C[SiH2]C2CO2)c1", "product": "[CH2]c1cccs1 + [SiH2]C1CO1", "bond_dissociation_enthalpy_ev": 3.240}

{"substituent": "cyclopropyl", "molecule": "Brc1ccc2nc(C3CC3)[nH]c2c1", "product": "Brc1[c]cc2nc(C3CC3)[nH]c2c1 + [H]", "bond_dissociation_enthalpy_ev": 4.953}
{"substituent": "methylsulfonyl", "molecule": "CS(=O)(=O)c1nc2ccc(Br)cc2[nH]1", "product": "CS(=O)(=O)c1nc2c[c]c(Br)cc2[nH]1 + [H]", "bond_dissociation_enthalpy_ev": 4.966}
{"substituent": "tert-butyl", "molecule": "CC(C)(C)c1nc2ccc(Br)cc2[nH]1", "product": "CC(C)(C)c1nc2c[c]c(Br)cc2[nH]1 + [H]", "bond_dissociation_enthalpy_ev": 4.955}
{"substituent": "acetyl", "molecule": "CC(=O)c1nc2ccc(Br)cc2[nH]1", "product": "CC(=O)c1nc2c[c]c(Br)cc2[nH]1 + [H]", "bond_dissociation_enthalpy_ev": 4.962}
{"substituent": "mercapto", "molecule": "Sc1nc2ccc(Br)cc2[nH]1", "product": "Sc1nc2c[c]c(Br)cc2[nH]1 + [H]", "bond_dissociation_enthalpy_ev": 4.958}
{"substituent": "acetoxy", "molecule": "CC(=O)Oc1nc2ccc(Br)cc2[nH]1", "product": "CC(=O)Oc1nc2c[c]c(Br)cc2[nH]1 + [H]", "bond_dissociation_enthalpy_ev": 4.956}
{"substituent": "phenyl", "molecule": "Brc1ccc2nc(-c3ccccc3)[nH]c2c1", "product": "Brc1[c]cc2nc(-c3ccccc3)[nH]c2c1 + [H]", "bond_dissociation_enthalpy_ev": 4.956}
{"substituent": "carboxy", "molecule": "O=C(O)c1nc2ccc(Br)cc2[nH]1", "product": "O=C(O)c1nc2c[c]c(Br)cc2[nH]1 + [H]", "bond_dissociation_enthalpy_ev": 4.968}
{"substituent": "dimethylamino", "molecule": "CN(C)c1nc2ccc(Br)cc2[nH]1", "product": "CN(C)c1nc2c[c]c(Br)cc2[nH]1 + [H]", "bond_dissociation_enthalpy_ev": 4.948}
{"substituent": "formyl", "molecule": "O=Cc1nc2ccc(Br)cc2[nH]1", "product": "O=Cc1nc2c[c]c(Br)cc2[nH]1 + [H]", "bond_dissociation_enthalpy_ev": 4.965}
{"substituent": "methyl", "molecule": "Cc1nc2ccc(Br)cc2[nH]1", "product": "Cc1nc2c[c]c(Br)cc2[nH]1 + [H]", "bond_dissociation_enthalpy_ev": 4.956}
{"substituent": "ethyl", "molecule": "CCc1nc2ccc(Br)cc2[nH]1", "product": "CCc1nc2c[c]c(Br)cc2[nH]1 + [H]", "bond_dissociation_enthalpy_ev": 4.954}